Conformers, calculated (isolated molecules, atoms numbered as in the SMILES, hydrogens last, from a machine-learned potential, ±0.4 kJ/mol):

COC(=O)/C=C/[C@H](O)CC(=O)O

| conformer | shape | relative energy (kJ/mol) |
| --- | --- | --- |
| 1 | C1-O2-C3-O4 0°; O2-C3-C5-C6 180°; C5-C6-C7-O8 1°; C6-C7-O8-H19 176°; C6-C7-C9-C10 -177°; hydrogen bond O8-H···O11 2.08 Å | 0.0 |
| 2 | C1-O2-C3-O4 0°; O2-C3-C5-C6 -175°; C5-C6-C7-O8 -128°; C6-C7-O8-H19 178°; C6-C7-C9-C10 179°; hydrogen bond O8-H···O11 2.08 Å | 6.1 |
| 3 | C1-O2-C3-O4 0°; O2-C3-C5-C6 -180°; C5-C6-C7-O8 -126°; C6-C7-O8-H19 -67°; C6-C7-C9-C10 64°; hydrogen bond O8-H···O11 2.06 Å | 8.3 |
| 4 | C1-O2-C3-O4 0°; O2-C3-C5-C6 -3°; C5-C6-C7-O8 139°; C6-C7-O8-H19 -72°; C6-C7-C9-C10 64°; hydrogen bond O8-H···O11 2.03 Å | 9.9 |

COC(=O)/C=C\[C@H](O)CC(=O)O

| conformer | shape | relative energy (kJ/mol) |
| --- | --- | --- |
| 1 | C1-O2-C3-O4 0°; O2-C3-C5-C6 169°; C5-C6-C7-O8 -158°; C6-C7-O8-H19 176°; C6-C7-C9-C10 178°; hydrogen bond O8-H···O11 2.08 Å | 0.0 |
| 2 | C1-O2-C3-O4 0°; O2-C3-C5-C6 -167°; C5-C6-C7-O8 -66°; C6-C7-O8-H19 71°; C6-C7-C9-C10 -174°; hydrogen bond O8-H···O4 1.87 Å; hydrogen bond O12-H···O8 1.78 Å | 6.2 |
| 3 | C1-O2-C3-O4 0°; O2-C3-C5-C6 -166°; C5-C6-C7-O8 -67°; C6-C7-O8-H19 70°; C6-C7-C9-C10 -64°; hydrogen bond O8-H···O4 1.93 Å | 6.8 |
| 4 | C1-O2-C3-O4 0°; O2-C3-C5-C6 -169°; C5-C6-C7-O8 -65°; C6-C7-O8-H19 70°; C6-C7-C9-C10 -64°; hydrogen bond O8-H···O4 1.91 Å | 6.8 |
| 5 | C1-O2-C3-O4 0°; O2-C3-C5-C6 178°; C5-C6-C7-O8 41°; C6-C7-O8-H19 -54°; C6-C7-C9-C10 -171°; hydrogen bond O8-H···O4 1.73 Å; hydrogen bond O12-H···O8 1.78 Å | 9.0 |